Conformers, calculated (isolated molecules, atoms numbered as in the SMILES, hydrogens last, from a machine-learned potential, ±0.1 kcal/mol)

CC/C=N\OC(=O)CCC(=O)O:

conformer,shape,energy above the lowest (kcal/mol)
1,C1-C2-C3-N4 83°; C3-N4-O5-C6 -179°; N4-O5-C6-O7 -178°; O5-C6-C8-C9 177°; C6-C8-C9-C10 -69°,0.00
2,C1-C2-C3-N4 -84°; C3-N4-O5-C6 -163°; N4-O5-C6-O7 8°; O5-C6-C8-C9 -162°; C6-C8-C9-C10 68°,0.66
3,C1-C2-C3-N4 -84°; C3-N4-O5-C6 -166°; N4-O5-C6-O7 7°; O5-C6-C8-C9 -166°; C6-C8-C9-C10 68°,0.67
4,C1-C2-C3-N4 -85°; C3-N4-O5-C6 -175°; N4-O5-C6-O7 1°; O5-C6-C8-C9 180°; C6-C8-C9-C10 176°,1.34
5,C1-C2-C3-N4 -83°; C3-N4-O5-C6 -179°; N4-O5-C6-O7 179°; O5-C6-C8-C9 179°; C6-C8-C9-C10 61°,1.44

NCS:

conformer,shape,energy above the lowest (kcal/mol)
1,H4-N1-C2-S3 54°; N1-C2-S3-H8 72°,0.00
2,H4-N1-C2-S3 -59°; N1-C2-S3-H8 179°,1.10
3,H4-N1-C2-S3 178°; N1-C2-S3-H8 58°,1.49
4,H4-N1-C2-S3 65°; N1-C2-S3-H8 -83°,3.05
5,H4-N1-C2-S3 170°; N1-C2-S3-H8 155°,3.20

O=C(Cc1ccc(Cl)cc1)SCO:

conformer,shape,energy above the lowest (kcal/mol)
1,O1-C2-C3-C4 84°; C2-C3-C4-C5 -74°; O1-C2-S11-C12 -5°; C2-S11-C12-O13 67°; S11-C12-O13-H22 -70°; hydrogen bond O13-H···O1 2.13 Å,0.00
2,O1-C2-C3-C4 83°; C2-C3-C4-C5 104°; O1-C2-S11-C12 1°; C2-S11-C12-O13 -66°; S11-C12-O13-H22 70°; hydrogen bond O13-H···O1 2.14 Å,0.17
3,O1-C2-C3-C4 73°; C2-C3-C4-C5 -83°; O1-C2-S11-C12 1°; C2-S11-C12-O13 -66°; S11-C12-O13-H22 71°; hydrogen bond O13-H···O1 2.16 Å,0.19
4,O1-C2-C3-C4 -6°; C2-C3-C4-C5 89°; O1-C2-S11-C12 3°; C2-S11-C12-O13 -68°; S11-C12-O13-H22 71°; hydrogen bond O13-H···O1 2.17 Å,1.09

O=S(=O)(Nc1cnno1)[C@@H]1CCC[C@@H]2CCC[C@@H]21:

conformer,shape,energy above the lowest (kcal/mol)
1,O1-S2-N4-C5 47°; S2-N4-C5-C6 -24°; O1-S2-C10-C11 -179°; S2 on C10 equatorial; C15 on C14 equatorial; C17 on C18 axial,0.00
2,O1-S2-N4-C5 165°; S2-N4-C5-C6 -31°; O1-S2-C10-C11 169°; S2 on C10 equatorial; C15 on C14 equatorial; C17 on C18 axial,0.37
3,O1-S2-N4-C5 159°; S2-N4-C5-C6 -139°; O1-S2-C10-C11 43°; S2 on C10 equatorial; C15 on C14 equatorial; C17 on C18 axial,2.07
4,O1-S2-N4-C5 -162°; S2-N4-C5-C6 140°; O1-S2-C10-C11 66°; S2 on C10 equatorial; C15 on C14 equatorial; C17 on C18 axial,2.70
5,O1-S2-N4-C5 9°; S2-N4-C5-C6 -131°; O1-S2-C10-C11 -59°; S2 on C10 equatorial; C15 on C14 equatorial; C17 on C18 axial,3.47

O=S(=O)(Nc1cnno1)[C@@H]1CCC[C@@H]2CCC[C@H]21:

conformer,shape,energy above the lowest (kcal/mol)
1,O1-S2-N4-C5 -180°; S2-N4-C5-C6 -29°; O1-S2-C10-C11 57°; S2 on C10 equatorial; C15 on C14 equatorial; C17 on C18 equatorial,0.00
2,O1-S2-N4-C5 -152°; S2-N4-C5-C6 5°; O1-S2-C10-C11 -164°; S2 on C10 equatorial; C15 on C14 equatorial; C17 on C18 equatorial,0.56
3,O1-S2-N4-C5 31°; S2-N4-C5-C6 -138°; O1-S2-C10-C11 -170°; S2 on C10 equatorial; C15 on C14 equatorial; C17 on C18 equatorial,2.26
4,O1-S2-N4-C5 -162°; S2-N4-C5-C6 144°; O1-S2-C10-C11 83°; S2 on C10 equatorial; C15 on C14 equatorial; C17 on C18 equatorial,2.43
5,O1-S2-N4-C5 -139°; S2-N4-C5-C6 130°; O1-S2-C10-C11 -164°; S2 on C10 equatorial; C15 on C14 equatorial; C17 on C18 equatorial,3.10

O=S(=O)(Nc1cnno1)[C@@H]1CCC[C@H]2CCC[C@@H]21:

conformer,shape,energy above the lowest (kcal/mol)
1,O1-S2-N4-C5 -177°; S2-N4-C5-C6 28°; O1-S2-C10-C11 88°; S2 on C10 axial; C15 on C14 equatorial; C17 on C18 equatorial,0.00
2,O1-S2-N4-C5 -161°; S2-N4-C5-C6 26°; O1-S2-C10-C11 -161°; S2 on C10 axial; C15 on C14 equatorial; C17 on C18 equatorial,0.98
3,O1-S2-N4-C5 -159°; S2-N4-C5-C6 142°; O1-S2-C10-C11 90°; S2 on C10 axial; C15 on C14 equatorial; C17 on C18 equatorial,2.63
4,O1-S2-N4-C5 180°; S2-N4-C5-C6 -28°; O1-S2-C10-C11 60°,4.20